Conformers, calculated (isolated molecules, atoms numbered as in the SMILES, hydrogens last, machine-learned potential, ±0.1 kcal/mol):

Cc1ccc(NO)c2n[nH]cc12:

conformer: shape, ΔE (kcal/mol)
1: C4-C5-N6-O7 -27°; C5-N6-O7-H19 123°, 0.00
2: C4-C5-N6-O7 130°; C5-N6-O7-H19 85°, 1.49
3: C4-C5-N6-O7 26°; C5-N6-O7-H19 50°, 1.98

N=C(COc1ccccc1)C(F)(F)F:

1: N1-C2-C3-O4 9°; C2-C3-O4-C5 81°; C3-O4-C5-C6 -7°; N1-C2-C11-F12 10°, 0.00
2: N1-C2-C3-O4 0°; C2-C3-O4-C5 -180°; C3-O4-C5-C6 -1°; N1-C2-C11-F12 122°, 0.06
3: N1-C2-C3-O4 137°; C2-C3-O4-C5 -73°; C3-O4-C5-C6 -1°; N1-C2-C11-F12 131°, 1.03